# Calculated conformers (gas phase, atoms numbered as in the SMILES, hydrogens last, ±0.4 kJ/mol)

## C=C[C@H](C#N)OC/C=C\N

| conformer | shape | relative energy (kJ/mol) |
| --- | --- | --- |
| 1 | C1-C2-C3-C4 -3°; C2-C3-O6-C7 -176°; C3-O6-C7-C8 59°; O6-C7-C8-C9 -111°; C8-C9-N10-H19 23° | 0.00 |
| 2 | C1-C2-C3-C4 -1°; C2-C3-O6-C7 -171°; C3-O6-C7-C8 64°; O6-C7-C8-C9 -100°; C8-C9-N10-H19 -17° | 0.35 |
| 3 | C1-C2-C3-C4 -114°; C2-C3-O6-C7 180°; C3-O6-C7-C8 59°; O6-C7-C8-C9 -112°; C8-C9-N10-H19 160° | 1.63 |
| 4 | C1-C2-C3-C4 -1°; C2-C3-O6-C7 -169°; C3-O6-C7-C8 63°; O6-C7-C8-C9 55°; C8-C9-N10-H19 -24°; hydrogen bond N10-H···O6 2.25 Å | 1.93 |

## CO[C@H]1CC[C@H]1c1ccc(Cl)cc1

| conformer | shape | relative energy (kJ/mol) |
| --- | --- | --- |
| 1 | C1-O2-C3-C4 171°; C5-C6-C7-C8 -140° | 0.00 |
| 2 | C1-O2-C3-C4 -180°; C5-C6-C7-C8 50° | 0.23 |
| 3 | C1-O2-C3-C4 81°; C5-C6-C7-C8 -136° | 3.41 |
| 4 | C1-O2-C3-C4 73°; C5-C6-C7-C8 -173° | 3.82 |

## C=C[C@H]1C[C@H]2CCS[C@]2(B(O)O)O1

| conformer | shape | relative energy (kJ/mol) |
| --- | --- | --- |
| 1 | C1-C2-C3-C4 122°; S8-C9-B10-O11 -106°; C9-B10-O11-H25 -4°; C9-B10-O12-H26 -176°; hydrogen bond O11-H···O13 2.18 Å | 0.00 |
| 2 | C1-C2-C3-C4 -137°; S8-C9-B10-O11 -115°; C9-B10-O11-H25 -6°; C9-B10-O12-H26 -177°; hydrogen bond O11-H···O13 2.19 Å | 5.34 |
| 3 | C1-C2-C3-C4 114°; S8-C9-B10-O11 -100°; C9-B10-O11-H25 172°; C9-B10-O12-H26 -175° | 31.84 |